# Bonds broken and formed, computed (gas phase, 298.15 K, bond dissociation enthalpies in kJ/mol, machine-learned potential, ±1.9 kJ/mol)

CC#CCC#N + hydrogen peroxide (OO) → N#CCO + CC#CO; broken C-C in CC#CCC#N 477.3, O-O in hydrogen peroxide (OO) 209.5; formed C-O in N#CCO 348.4, C-O in CC#CO 504.0; ΔH 686.8 - 852.4 = -165.6 kJ/mol